Calculated torsional energies of N=C(C[SiH3])c1ccc(F)cc1 (gas phase, the rest relaxed at each angle, atoms numbered as in the SMILES, hydrogens last, from a machine-learned potential, ±0.4 kJ/mol)

N1-C2-C3-Si4 angle (degrees): torsional energy (kJ/mol)
- 0: 0.4
- 30: 1.7
- 60: 4.6
- 90: 2.5
- 120: 3.6
- 150: 13.4
- 180: 23.3
- 210: 13.4
- 240: 3.6
- 270: 2.5
- 300: 4.6
- 330: 1.7